## Reaction enthalpies from bond strengths (computed, isolated molecules, 298.15 K, bond dissociation enthalpies in kJ/mol, from a machine-learned potential, ±3 kJ/mol)

C=CC(OC=COc1ccccc1)[Si](C)(C)C + chloromethane (CCl) -> methane (C) + C=CC(OC=COc1ccccc1)[Si](C)(C)CCl
Broken: H-C in C=CC(OC=COc1ccccc1)[Si](C)(C)C 426, C-Cl in chloromethane (CCl) 350
Formed: H-C in methane (C) 438, C-Cl in C=CC(OC=COc1ccccc1)[Si](C)(C)CCl 338
ΔH = 776 - 776 = 0 kJ/mol